Isomers, computed (gas phase, 298.15 K, from a machine-learned potential, ±0.01 eV):

C10H19BO3

isomer: ΔH relative to the lowest isomer listed (eV)
- OB(O)[C@@H]1CCC[C@@H]2OCCCC[C@H]21: 0.000
- OB(O)[C@@H]1CCC[C@@H]2OCCCC[C@@H]21: 0.022
- OB(O)[C@@H]1CCC[C@H]2OCCCC[C@H]21: 0.063
- OB(O)[C@@H]1CCC[C@H]2OCCCC[C@@H]21: 0.064

C9H11F3O2

- C=C[C@@H](O/C=C\C1CC1)OC(F)(F)F: 0.000
- C=C[C@@H](O/C=C/C1CC1)OC(F)(F)F: 0.059

C10H11ClO2

- OC[C@@H](O)/C=C/c1ccc(Cl)cc1: 0.000
- OC[C@@H](O)/C=C\c1ccc(Cl)cc1: 0.087